Conformers, calculated (gas phase, atoms numbered as in the SMILES, hydrogens last, from a machine-learned potential, ±0.4 kJ/mol)

O=C(C[C@@H]1CO1)/N=C/[C@H]1CO1

conformer	shape	relative energy (kJ/mol)
1	O1-C2-C3-C4 -10°; C2-C3-C4-C5 -96°; O1-C2-N7-C8 48°; N7-C8-C9-C10 146°	0.0
2	O1-C2-C3-C4 -144°; C2-C3-C4-C5 133°; O1-C2-N7-C8 57°; N7-C8-C9-C10 144°	0.5
3	O1-C2-C3-C4 7°; C2-C3-C4-C5 154°; O1-C2-N7-C8 47°; N7-C8-C9-C10 146°	2.2
4	O1-C2-C3-C4 -120°; C2-C3-C4-C5 -90°; O1-C2-N7-C8 50°; N7-C8-C9-C10 148°	2.7

O=C(C[C@@H]1CO1)/N=C\[C@@H]1CO1

conformer	shape	relative energy (kJ/mol)
1	O1-C2-C3-C4 -65°; C2-C3-C4-C5 33°; O1-C2-N7-C8 70°; N7-C8-C9-C10 -137°	0.0
2	O1-C2-C3-C4 -141°; C2-C3-C4-C5 132°; O1-C2-N7-C8 72°; N7-C8-C9-C10 -138°	0.1
3	O1-C2-C3-C4 66°; C2-C3-C4-C5 144°; O1-C2-N7-C8 -80°; N7-C8-C9-C10 -135°	1.1

O=C(C[C@@H]1CO1)/N=C/CCO

conformer	shape	relative energy (kJ/mol)
1	O1-C2-C3-C4 18°; C2-C3-C4-C5 151°; O1-C2-N7-C8 -47°; N7-C8-C9-C10 -7°; C8-C9-C10-O11 64°; hydrogen bond O11-H···N7 2.18 Å	0.0
2	O1-C2-C3-C4 2°; C2-C3-C4-C5 -95°; O1-C2-N7-C8 -42°; N7-C8-C9-C10 -6°; C8-C9-C10-O11 64°; hydrogen bond O11-H···N7 2.18 Å	0.7
3	O1-C2-C3-C4 -133°; C2-C3-C4-C5 -96°; O1-C2-N7-C8 44°; N7-C8-C9-C10 5°; C8-C9-C10-O11 -62°; hydrogen bond O11-H···N7 2.13 Å	2.2
4	O1-C2-C3-C4 104°; C2-C3-C4-C5 -90°; O1-C2-N7-C8 44°; N7-C8-C9-C10 6°; C8-C9-C10-O11 -64°; hydrogen bond O11-H···N7 2.18 Å	3.3

O=C(C[C@@H]1CO1)/N=C\CCO

conformer	shape	relative energy (kJ/mol)
1	O1-C2-C3-C4 -61°; C2-C3-C4-C5 26°; O1-C2-N7-C8 73°; N7-C8-C9-C10 114°; C8-C9-C10-O11 -59°; hydrogen bond O11-H···O6 1.95 Å	0.0
2	O1-C2-C3-C4 -141°; C2-C3-C4-C5 130°; O1-C2-N7-C8 65°; N7-C8-C9-C10 -104°; C8-C9-C10-O11 52°; hydrogen bond O11-H···O1 1.97 Å	3.3
3	O1-C2-C3-C4 36°; C2-C3-C4-C5 144°; O1-C2-N7-C8 -65°; N7-C8-C9-C10 104°; C8-C9-C10-O11 -50°; hydrogen bond O11-H···O1 1.97 Å	4.6
4	O1-C2-C3-C4 -162°; C2-C3-C4-C5 144°; O1-C2-N7-C8 63°; N7-C8-C9-C10 66°; C8-C9-C10-O11 58°; hydrogen bond O11-H···O6 1.97 Å	6.4

O=C(C[C@@H]1CO1)/N=C/CF

conformer	shape	relative energy (kJ/mol)
1	O1-C2-C3-C4 -79°; C2-C3-C4-C5 39°; O1-C2-N7-C8 78°; N7-C8-C9-F10 -144°	0.0
2	O1-C2-C3-C4 5°; C2-C3-C4-C5 -94°; O1-C2-N7-C8 -49°; N7-C8-C9-F10 147°	3.0
3	O1-C2-C3-C4 88°; C2-C3-C4-C5 143°; O1-C2-N7-C8 -77°; N7-C8-C9-F10 -148°	3.5
4	O1-C2-C3-C4 107°; C2-C3-C4-C5 -91°; O1-C2-N7-C8 50°; N7-C8-C9-F10 -147°	5.3

O=C(C[C@@H]1CO1)/N=C\CF

conformer	shape	relative energy (kJ/mol)
1	O1-C2-C3-C4 -144°; C2-C3-C4-C5 132°; O1-C2-N7-C8 69°; N7-C8-C9-F10 174°	0.0
2	O1-C2-C3-C4 -70°; C2-C3-C4-C5 34°; O1-C2-N7-C8 63°; N7-C8-C9-F10 168°	0.1
3	O1-C2-C3-C4 52°; C2-C3-C4-C5 141°; O1-C2-N7-C8 -75°; N7-C8-C9-F10 -168°	0.6